**Conformers (calculated, gas phase, atoms numbered as in the SMILES, hydrogens last, from a machine-learned potential, ±0.1 kcal/mol)**

Cc1ncccc1Nc1cccc(/C(=N/O)P(C)C)c1:

conformer,shape,energy above the lowest (kcal/mol)
1,C6-C7-N8-C9 9°; C7-N8-C9-C10 -141°; C12-C13-C14-N15 125°; C14-N15-O16-H31 175°; C13-C14-P17-C18 -28°,0.00
2,C6-C7-N8-C9 13°; C7-N8-C9-C10 -144°; C12-C13-C14-N15 55°; C14-N15-O16-H31 -176°; C13-C14-P17-C18 128°,0.35
3,C6-C7-N8-C9 -112°; C7-N8-C9-C10 -1°; C12-C13-C14-N15 125°; C14-N15-O16-H31 175°; C13-C14-P17-C18 -31°,0.84
4,C6-C7-N8-C9 113°; C7-N8-C9-C10 179°; C12-C13-C14-N15 -58°; C14-N15-O16-H31 175°; C13-C14-P17-C18 -25°,0.95
5,C6-C7-N8-C9 112°; C7-N8-C9-C10 2°; C12-C13-C14-N15 56°; C14-N15-O16-H31 -176°; C13-C14-P17-C18 27°,1.25

Cc1ncccc1Nc1cccc(/C(=N\O)P(C)C)c1:

conformer,shape,energy above the lowest (kcal/mol)
1,C6-C7-N8-C9 -9°; C7-N8-C9-C10 140°; C12-C13-C14-N15 -132°; C14-N15-O16-H31 176°; C13-C14-P17-C18 65°,0.00
2,C6-C7-N8-C9 -15°; C7-N8-C9-C10 148°; C12-C13-C14-N15 54°; C14-N15-O16-H31 177°; C13-C14-P17-C18 169°,0.68
3,C6-C7-N8-C9 -9°; C7-N8-C9-C10 -46°; C12-C13-C14-N15 -133°; C14-N15-O16-H31 176°; C13-C14-P17-C18 168°,0.83
4,C6-C7-N8-C9 -6°; C7-N8-C9-C10 -49°; C12-C13-C14-N15 -52°; C14-N15-O16-H31 -177°; C13-C14-P17-C18 -64°,0.94
5,C6-C7-N8-C9 12°; C7-N8-C9-C10 42°; C12-C13-C14-N15 -132°; C14-N15-O16-H31 176°; C13-C14-P17-C18 168°,0.95

Cc1nccn1C#C[C@H]1CCC[C@H]2CC[C@H](C)N[C@]21S(C)(=O)=O:

conformer,shape,energy above the lowest (kcal/mol)
1,N18-C19-S20-C21 -57°,0.00
2,N18-C19-S20-C21 46°,1.73
3,N18-C19-S20-C21 60°; hydrogen bond N18-H···O23 2.27 Å,3.04
4,N18-C19-S20-C21 52°,3.20

Cc1nccn1C#C[C@H]1CCC[C@H]2CC[C@@H](C)N[C@@]21S(C)(=O)=O:

conformer,shape,energy above the lowest (kcal/mol)
1,N18-C19-S20-C21 -31°,0.00
2,N18-C19-S20-C21 -33°; C8 on C9 equatorial; C14 on C13 equatorial; N18 on C19 equatorial; S20 on C19 axial; C12 on C13 equatorial; C17 on C16 axial; S20 on C19 axial; C9 on C19 equatorial,1.45
3,N18-C19-S20-C21 -145°; C8 on C9 equatorial; C14 on C13 equatorial; N18 on C19 equatorial; S20 on C19 axial; C12 on C13 equatorial; C17 on C16 axial; S20 on C19 axial; C9 on C19 equatorial,1.91
4,N18-C19-S20-C21 35°,2.55
5,N18-C19-S20-C21 -142°; hydrogen bond N18-H···O23 2.18 Å,3.06

Cc1nccn1C#C[C@H]1CCC[C@@H]2CC[C@H](C)N[C@]21S(C)(=O)=O:

conformer,shape,energy above the lowest (kcal/mol)
1,N18-C19-S20-C21 73°,0.00
2,N18-C19-S20-C21 50°,0.64
3,N18-C19-S20-C21 50°,0.86
4,N18-C19-S20-C21 156°; hydrogen bond N18-H···O22 2.14 Å,1.56
5,N18-C19-S20-C21 -157°,1.71

Cc1nccn1C(C)C:

conformer,shape,energy above the lowest (kcal/mol)
1,C5-N6-C7-C8 -62°,0.00
2,C5-N6-C7-C8 129°,1.69